Calculated conformers (isolated molecules, atoms numbered as in the SMILES, hydrogens last, machine-learned potential, ±0.4 kJ/mol)

C=CN[C@H](C=C)P(C)C

conformer: shape | energy above the lowest (kJ/mol)
- 1: C1-C2-N3-C4 -8°; C2-N3-C4-C5 -73°; N3-C4-C5-C6 -11°; N3-C4-P7-C8 -77° | 0.00
- 2: C1-C2-N3-C4 16°; C2-N3-C4-C5 -80°; N3-C4-C5-C6 -15°; N3-C4-P7-C8 -176° | 0.80
- 3: C1-C2-N3-C4 -147°; C2-N3-C4-C5 -64°; N3-C4-C5-C6 137°; N3-C4-P7-C8 83° | 1.37
- 4: C1-C2-N3-C4 153°; C2-N3-C4-C5 -76°; N3-C4-C5-C6 -5°; N3-C4-P7-C8 -52° | 2.72

C[Si](C)(C)[C@H]1CC[C@]2(O)[C@H]([C@@H]1C(F)(F)F)N2C(=O)O

- 1: C1-Si2-C5-C6 135°; C7-C8-O9-H34 93°; C10-C11-C12-F13 -62°; C10-N16-C17-O18 123°; N16-C17-O19-H37 -177°; hydrogen bond O9-H···O18 2.15 Å | 0.00
- 2: C1-Si2-C5-C6 54°; C7-C8-O9-H34 63°; C10-C11-C12-F13 59°; C10-N16-C17-O18 -45°; N16-C17-O19-H37 177° | 1.35
- 3: C1-Si2-C5-C6 20°; C7-C8-O9-H34 179°; C10-C11-C12-F13 57°; C10-N16-C17-O18 15°; N16-C17-O19-H37 3°; hydrogen bond O9-H···O18 2.05 Å | 12.85
- 4: C1-Si2-C5-C6 177°; C7-C8-O9-H34 165°; C10-C11-C12-F13 64°; C10-N16-C17-O18 -134°; N16-C17-O19-H37 176° | 13.13

C[Si](C)(C)[C@H]1CC[C@]2(O)[C@@H]([C@@H]1C(F)(F)F)N2C(=O)O

- 1: C1-Si2-C5-C6 43°; C7-C8-O9-H34 -177°; C10-C11-C12-F13 59°; C10-N16-C17-O18 -124°; N16-C17-O19-H37 176° | 0.00
- 2: C1-Si2-C5-C6 178°; C7-C8-O9-H34 131°; C10-C11-C12-F13 32°; C10-N16-C17-O18 119°; N16-C17-O19-H37 -179°; Si2 on C5 axial; O9 on C8 axial; N16 on C8 equatorial; N16 on C10 equatorial; C12 on C11 axial; hydrogen bond O9-H···O18 1.95 Å | 1.64
- 3: C1-Si2-C5-C6 18°; C7-C8-O9-H34 131°; C10-C11-C12-F13 177°; C10-N16-C17-O18 120°; N16-C17-O19-H37 -179°; hydrogen bond O9-H···O18 1.95 Å | 4.66

C[Si](C)(C)[C@H]1CC[C@@]2(O)[C@H]([C@H]1C(F)(F)F)N2C(=O)O

- 1: C1-Si2-C5-C6 -63°; C7-C8-O9-H34 -176°; C10-C11-C12-F13 -34°; C10-N16-C17-O18 -41°; N16-C17-O19-H37 178°; Si2 on C5 equatorial; O9 on C8 axial; N16 on C8 equatorial; N16 on C10 equatorial; C12 on C11 axial | 0.00
- 2: C1-Si2-C5-C6 -63°; C7-C8-O9-H34 -130°; C10-C11-C12-F13 -150°; C10-N16-C17-O18 -119°; N16-C17-O19-H37 179°; Si2 on C5 equatorial; O9 on C8 axial; N16 on C8 equatorial; N16 on C10 equatorial; C12 on C11 axial; hydrogen bond O9-H···O18 1.94 Å | 3.10
- 3: C1-Si2-C5-C6 56°; C7-C8-O9-H34 -174°; C10-C11-C12-F13 -34°; C10-N16-C17-O18 122°; N16-C17-O19-H37 -176°; Si2 on C5 equatorial; O9 on C8 axial; N16 on C8 equatorial; N16 on C10 equatorial; C12 on C11 axial | 4.29

C=C[C@H](CC#N)O/C=C\c1ccc(OC)cc1

- 1: C1-C2-C3-C4 -114°; C2-C3-C4-C5 65°; C2-C3-O7-C8 -69°; C3-O7-C8-C9 178°; C8-C9-C10-C11 -179° | 0.00
- 2: C1-C2-C3-C4 -117°; C2-C3-C4-C5 -60°; C2-C3-O7-C8 -69°; C3-O7-C8-C9 167°; C8-C9-C10-C11 -5° | 0.30
- 3: C1-C2-C3-C4 -114°; C2-C3-C4-C5 65°; C2-C3-O7-C8 -67°; C3-O7-C8-C9 -169°; C8-C9-C10-C11 -5° | 0.31
- 4: C1-C2-C3-C4 112°; C2-C3-C4-C5 173°; C2-C3-O7-C8 -80°; C3-O7-C8-C9 163°; C8-C9-C10-C11 7° | 0.33
- 5: C1-C2-C3-C4 121°; C2-C3-C4-C5 -60°; C2-C3-O7-C8 -157°; C3-O7-C8-C9 -151°; C8-C9-C10-C11 9° | 2.60

C=C(F)/C=C\c1ccccc1

- 1: C1-C2-C4-C5 173°; C4-C5-C6-C7 -42° | 0.00
- 2: C1-C2-C4-C5 -33°; C4-C5-C6-C7 135° | 3.20